## Effects of one substituent (calculated, isolated molecules, 298.15 K, machine-learned potential, ±0.02 eV)

### Bond dissociation enthalpy

substituent    molecule            product                      bond dissociation enthalpy (eV)
isopropyl      CC(C)C(C)(C)CC=O    CC(C)C(C)(C)[CH]C=O + [H]    3.923
vinyl          C=CC(C)(C)CC=O      C=CC(C)(C)[CH]C=O + [H]      3.973
dimethylamino  CN(C)C(C)(C)CC=O    CN(C)C(C)(C)[CH]C=O + [H]    3.976
acetoxy        CC(=O)OC(C)(C)CC=O  CC(=O)OC(C)(C)[CH]C=O + [H]  3.981
ethynyl        C#CC(C)(C)CC=O      C#CC(C)(C)[CH]C=O + [H]      4.011

### Proton affinity

substituent     molecule                            product                                 proton affinity (eV)
methylsulfonyl  CS(=O)(=O)C(=O)Cc1ccc(C(F)(F)F)cc1  CS(=O)(=O)C(=[OH+])Cc1ccc(C(F)(F)F)cc1  7.842
acetoxy         CC(=O)OC(=O)Cc1ccc(C(F)(F)F)cc1     CC(=O)OC(=[OH+])Cc1ccc(C(F)(F)F)cc1     8.572
propynyl        CC#CC(=O)Cc1ccc(C(F)(F)F)cc1        CC#CC(=[OH+])Cc1ccc(C(F)(F)F)cc1        8.770
carboxymethyl   O=C(O)CC(=O)Cc1ccc(C(F)(F)F)cc1     O=C(O)CC(=[OH+])Cc1ccc(C(F)(F)F)cc1     8.802
2-thienyl       O=C(Cc1ccc(C(F)(F)F)cc1)c1cccs1     [OH+]=C(Cc1ccc(C(F)(F)F)cc1)c1cccs1     9.076

substituent    molecule              product                    proton affinity (eV)
nitro          NC(CCl)C[N+](=O)[O-]  [NH3+]C(CCl)C[N+](=O)[O-]  9.163
hydroxymethyl  NC(CCl)CCO            [NH3+]C(CCl)CCO            9.780
carbamoyl      NC(=O)CC(N)CCl        NC(=O)CC([NH3+])CCl        9.879
2-oxopropyl    CC(=O)CCC(N)CCl       CC(=O)CCC([NH3+])CCl       10.006
aminomethyl    NCCC(N)CCl            NCCC([NH3+])CCl            10.072